# Electron affinities of radicals, computed (isolated molecules, 298.15 K, ±2 kJ/mol)

radical	anion	electron affinity (kJ/mol)
CC(=O)c1cc(C[O])n[nH]1	CC(=O)c1cc(C[O-])n[nH]1	217
[CH2]C(=O)c1cc(CO)n[nH]1	[CH2-]C(=O)c1cc(CO)n[nH]1	247
CC(=O)C1=CC(CO)=N[N]1	CC(=O)c1cc(CO)n[n-]1	363